## Torsional energies (computed, isolated molecules, the rest relaxed at each angle, atoms numbered as in the SMILES, hydrogens last, machine-learned potential, ±0.1 kcal/mol)

### S[C@@H]1CS1

| H5-S1-C2-C3 angle (degrees) | energy (kcal/mol) |
| --- | --- |
| -165 | 1.6 |
| -150 | 2.1 |
| -135 | 2.0 |
| -120 | 1.3 |
| -105 | 0.6 |
| -90 | 0.3 |
| -75 | 0.4 |
| -60 | 0.9 |
| -45 | 1.4 |
| -30 | 1.9 |
| -15 | 2.0 |
| 0 | 1.7 |
| 15 | 1.2 |
| 30 | 0.8 |
| 45 | 0.6 |
| 60 | 0.7 |
| 75 | 1.1 |
| 90 | 1.3 |
| 105 | 1.2 |
| 120 | 0.7 |
| 135 | 0.2 |
| 150 | 0.0 |
| 165 | 0.2 |
| 180 | 0.8 |

### COc1ccc(C2C=CNC=C2)cc1

| C1-O2-C3-C4 angle (degrees) | energy (kcal/mol) |
| --- | --- |
| -165 | 0.3 |
| -150 | 1.2 |
| -135 | 2.2 |
| -120 | 2.7 |
| -105 | 2.9 |
| -90 | 2.9 |
| -75 | 2.8 |
| -60 | 2.6 |
| -45 | 2.0 |
| -30 | 1.1 |
| -15 | 0.4 |
| 0 | 0.2 |
| 15 | 0.4 |
| 30 | 1.1 |
| 45 | 2.0 |
| 60 | 2.6 |
| 75 | 2.8 |
| 90 | 2.9 |
| 105 | 2.9 |
| 120 | 2.7 |
| 135 | 2.2 |
| 150 | 1.2 |
| 165 | 0.3 |
| 180 | 0.0 |